## Reaction enthalpies from bond strengths (calculated, isolated molecules, 298.15 K, bond dissociation enthalpies in kJ/mol, ±2 kJ/mol)

O=Cc1ccncc1Cl + Cl → Clc1ccncc1Cl + C=O
Broken: C-C in O=Cc1ccncc1Cl 404.7, Cl-H in Cl 431.1
Formed: C-Cl in Clc1ccncc1Cl 401.7, C-H in C=O 368.5
ΔH = 835.8 - 770.2 = 65.6 kJ/mol

O=Cc1ccncc1[N+](=O)[O-] + Br → O=Cc1cc(Br)ncc1[N+](=O)[O-] + [H][H]
Broken: C-H in O=Cc1ccncc1[N+](=O)[O-] 455.5, Br-H in Br 364.7
Formed: C-Br in O=Cc1cc(Br)ncc1[N+](=O)[O-] 324.0, H-H in [H][H] 435.4
ΔH = 820.2 - 759.4 = 60.8 kJ/mol

O=Cc1cnccc1Br + Cl → O=Cc1cnc(Cl)cc1Br + [H][H]
Broken: C-H in O=Cc1cnccc1Br 451.5, Cl-H in Cl 431.1
Formed: C-Cl in O=Cc1cnc(Cl)cc1Br 387.3, H-H in [H][H] 435.4
ΔH = 882.6 - 822.7 = 59.9 kJ/mol

O=Cc1cnccc1Cl + S → Sc1cnccc1Cl + C=O
Broken: C-C in O=Cc1cnccc1Cl 410.1, S-H in S 380.5
Formed: C-S in Sc1cnccc1Cl 374.3, C-H in C=O 368.5
ΔH = 790.6 - 742.8 = 47.8 kJ/mol